**Acidities of O=[N+]([O-])c1ccc2nc(Br)[nH]c2c1 (calculated, isolated molecules, 298.15 K, machine-learned potential, ±0.6 kcal/mol)**

ion formed	atom	deprotonation enthalpy (kcal/mol)
O=[N+]([O-])c1ccc2nc(Br)[n-]c2c1	N	318.1